# Calculated bonds broken and formed (gas phase, 298.15 K, bond dissociation enthalpies in kJ/mol, machine-learned potential, ±1.9 kJ/mol)

CCC1CSCS1 + water, O -> methanol, CO + CC1CSCS1; broken C-C in CCC1CSCS1 370.9, O-H in water, O 496.4; formed C-O in methanol, CO 384.1, C-H in CC1CSCS1 420.0; ΔH 867.3 - 804.1 = 63.2 kJ/mol